**Geometry, computed (isolated molecules, Å, at the energy minimum)**

22
C7H13NO
C -0.9988 -1.6602 -1.4593
H 1.6480 1.2695 -0.1841
N 1.8627 -1.2562 -0.8198
C -0.4219 -0.4134 -0.8480
C 0.2142 1.3220 1.4279
C 1.3025 0.6200 0.6253
C 0.8076 -0.6818 0.0100
H 0.5964 2.2561 1.8409
H 1.6161 -2.2057 -1.0685
H 2.7248 -1.3030 -0.2917
C -1.0124 1.5879 0.5631
H -2.3847 0.4893 -0.7009
H -1.8460 -1.4896 -2.1506
C -1.5282 0.2932 -0.0526
H 0.5008 -1.3550 0.8230
H -1.7998 2.0610 1.1511
H -0.1243 0.2357 -1.6812
H -0.7468 2.2844 -0.2373
H -1.8748 -0.3741 0.7422
H -0.0744 0.6951 2.2764
O -0.6288 -2.7869 -1.2249
H 2.1677 0.4114 1.2590

Structure: N[C@H]1CCCC[C@@H]1C=O